Tautomeric equilibria, calculated (gas phase, 298.15 K, ±1.7 kJ/mol)

tautomer A	tautomer B	ΔH (A to B) (kJ/mol)	ΔG (A to B) (kJ/mol)	B at equilibrium (%)
COCC=CCC(C)=O	C=C(O)CC=CCOC	48.3	51.2	<1
COCC=CCC(C)=O	COCC=CC=C(C)O	26.1	29.1	<1
COCC=CCC(C)=O	COCCC=CC(C)=O	-12.8	-11.3	99
COCC=CCC(C)=O	C=C(O)C=CCCOC	30.9	38.2	<1
O=C1CC(F)CN1CO	OCN1CC(F)C=C1O	101.9	105.4	<1
CNC(N)=S	CNC(=N)S	45.9	45.0	<1
CNC(N)=S	CN=C(N)S	46.9	46.8	<1
C=NOC(=O)C[SiH3]	C=NOC(O)=C[SiH3]	75.7	74.8	<1